Computed positions (Å) and forces (meV/Å, ±9), one bond to hydrogen stretched or pressed. Atoms in the order of the SMILES, hydrogens last

molecule	bond	relaxed length (Å)	length (Å)	force on H, away from its neighbour (meV/Å)	energy above the relaxed shape (meV)
CC[C@H](Cl)c1ccc(F)cc1	C2–H16	1.091	0.960	6352	366

CC[C@H](Cl)c1ccc(F)cc1

21
positions, forces
C 0.265 0.445 -2.445 125 -37 -30
C -0.514 -0.789 -2.009 5768 -1449 -1033
C 0.069 -1.407 -0.746 153 -29 -35
Cl -0.837 -2.922 -0.372 -28 -14 6
C 0.052 -0.489 0.442 17 8 1
C 1.249 -0.101 1.036 10 -9 -26
C 1.264 0.793 2.102 7 18 23
C 0.058 1.284 2.562 31 -4 -9
F 0.059 2.148 3.589 -10 -1 4
C -1.153 0.914 2.001 -20 6 22
C -1.147 0.023 0.938 -3 -14 -21
H -0.160 0.860 -3.357 0 -2 -4
H 1.309 0.200 -2.643 -26 24 2
H 0.242 1.217 -1.678 -8 8 4
H -0.503 -1.544 -2.795 103 -19 -11
H -1.433 -0.565 -1.847 -6072 1515 1088
H 1.091 -1.733 -0.933 -11 -1 22
H 2.184 -0.496 0.662 -13 4 5
H 2.186 1.103 2.571 -15 -4 -4
H -2.072 1.316 2.400 1 1 -2
H -2.084 -0.288 0.499 -12 -1 -4